Effects of one substituent (calculated, isolated molecules, 298.15 K, ±2 kJ/mol)

Bond dissociation enthalpy:

substituent: molecule | product | bond dissociation enthalpy (kJ/mol)
methyl: Cc1ccncc1S | Cc1c[c]ncc1S + [H] | 449
dimethylamino: CN(C)c1ccncc1S | CN(C)c1c[c]ncc1S + [H] | 450
methoxy: COc1ccncc1S | COc1c[c]ncc1S + [H] | 451
hydroxymethyl: OCc1ccncc1S | OCc1c[c]ncc1S + [H] | 451
hydroxy: Oc1ccncc1S | Oc1c[c]ncc1S + [H] | 451
mercapto: Sc1ccncc1S | Sc1c[c]ncc1S + [H] | 452
cyclopropyl: Sc1cnccc1C1CC1 | Sc1cn[c]cc1C1CC1 + [H] | 452
ethyl: CCc1ccncc1S | CCc1c[c]ncc1S + [H] | 452
vinyl: C=Cc1ccncc1S | C=Cc1c[c]ncc1S + [H] | 453
carbamoyl: NC(=O)c1ccncc1S | NC(=O)c1c[c]ncc1S + [H] | 453
ethynyl: C#Cc1ccncc1S | C#Cc1c[c]ncc1S + [H] | 454
carboxy: O=C(O)c1ccncc1S | O=C(O)c1c[c]ncc1S + [H] | 457

4-chlorophenyl: CC(C)OC(=O)Cc1ccc(Cl)cc1 | CC(C)O[C]=O + [CH2]c1ccc(Cl)cc1 | 334
dimethylamino: CC(C)OC(=O)CN(C)C | CC(C)O[C]=O + [CH2]N(C)C | 347
chloro: CC(C)OC(=O)CCl | CC(C)O[C]=O + [CH2]Cl | 365
carboxy: CC(C)OC(=O)CC(=O)O | CC(C)O[C]=O + [CH2]C(=O)O | 365
phenoxy: CC(C)OC(=O)COc1ccccc1 | CC(C)O[C]=O + [CH2]Oc1ccccc1 | 369
nitro: CC(C)OC(=O)C[N+](=O)[O-] | CC(C)O[C]=O + [CH2][N+](=O)[O-] | 369
bromo: CC(C)OC(=O)CBr | CC(C)O[C]=O + [CH2]Br | 372
trifluoromethoxy: CC(C)OC(=O)COC(F)(F)F | CC(C)O[C]=O + [CH2]OC(F)(F)F | 373
dimethylphosphino: CC(C)OC(=O)CP(C)C | CC(C)O[C]=O + [CH2]P(C)C | 374
hydroxy: CC(C)OC(=O)CO | CC(C)O[C]=O + [CH2]O | 379
cyclobutyl: CC(C)OC(=O)CC1CCC1 | CC(C)O[C]=O + [CH2]C1CCC1 | 386
difluoromethyl: CC(C)OC(=O)CC(F)F | CC(C)O[C]=O + [CH2]C(F)F | 393

Imine formation with methylamine with CN:

substituent: molecule | product | reaction enthalpy (kJ/mol)
hydroxy: CC(=O)NCC(O)CC=O | CN=CCC(O)CNC(C)=O + O | -24
dimethylamino: CC(=O)NCC(CC=O)N(C)C | CN=CCC(CNC(C)=O)N(C)C + O | -21
H: CC(=O)NCCCC=O | CN=CCCCNC(C)=O + O | -20
isopropyl: CC(=O)NCC(CC=O)C(C)C | CN=CCC(CNC(C)=O)C(C)C + O | -18
methyl: CC(=O)NCC(C)CC=O | CN=CCC(C)CNC(C)=O + O | -15
cyano: CC(=O)NCC(C#N)CC=O | CN=CCC(C#N)CNC(C)=O + O | -13